Acidities (computed, gas phase, 298.15 K, ±0.5 kcal/mol)

**CC(OO)c1ccc(F)cc1**

ion formed: atom; deprotonation enthalpy (kcal/mol)
CC(O[O-])c1ccc(F)cc1: O; 362.6

**CC(C)(C)C(CCl)CCC(N)=O**

CC(C)(C)C(CCl)CCC([NH-])=O: N; 357.7
CC(C)(C)C(CCl)C[CH-]C(N)=O: C; 366.3

**C#CCN=CCC=C**

[C-]#CCN=CCC=C: C; 371.9